**Acidities (calculated, gas phase, 298.15 K, machine-learned potential, ±0.5 kcal/mol)**

C=CC(C)(O)C#N:

| ion formed | atom | deprotonation enthalpy (kcal/mol) |
| --- | --- | --- |
| C=CC(C)([O-])C#N | O | 353.7 |

COCNS(=O)(=O)c1cccc(OC)c1:

| ion formed | atom | deprotonation enthalpy (kcal/mol) |
| --- | --- | --- |
| COC[N-]S(=O)(=O)c1cccc(OC)c1 | N | 339.2 |